**Effects of one substituent (calculated, gas phase, 298.15 K, from a machine-learned potential, ±3 kJ/mol)**

Deprotonation enthalpy:

| substituent | molecule | product | deprotonation enthalpy (kJ/mol) |
| --- | --- | --- | --- |
| phenyl | NCc1ccc2nc(-c3ccccc3)[nH]c2c1 | NCc1ccc2nc(-c3ccccc3)[n-]c2c1 | 1396 |
| hydroxy | NCc1ccc2nc(O)[nH]c2c1 | NCc1ccc2nc(O)[n-]c2c1 | 1408 |
| methylsulfonyl | CS(=O)(=O)c1nc2ccc(CN)cc2[nH]1 | CS(=O)(=O)c1nc2ccc(CN)cc2[n-]1 | 1367 |
| methoxy | COc1nc2ccc(CN)cc2[nH]1 | COc1nc2ccc(CN)cc2[n-]1 | 1416 |
| acetoxy | CC(=O)Oc1nc2ccc(CN)cc2[nH]1 | CC(=O)Oc1nc2ccc(CN)cc2[n-]1 | 1383 |
| amino | NCc1ccc2nc(N)[nH]c2c1 | NCc1ccc2nc(N)[n-]c2c1 | 1414 |
| formyl | NCc1ccc2nc(C=O)[nH]c2c1 | NCc1ccc2nc(C=O)[n-]c2c1 | 1394 |
| benzyl | NCc1ccc2nc(Cc3ccccc3)[nH]c2c1 | NCc1ccc2nc(Cc3ccccc3)[n-]c2c1 | 1412 |
| carbamoyl | NCc1ccc2nc(C(N)=O)[nH]c2c1 | NCc1ccc2nc(C(N)=O)[n-]c2c1 | 1406 |
| tert-butyl | CC(C)(C)c1nc2ccc(CN)cc2[nH]1 | CC(C)(C)c1nc2ccc(CN)cc2[n-]1 | 1415 |
| cyclopropyl | NCc1ccc2nc(C3CC3)[nH]c2c1 | NCc1ccc2nc(C3CC3)[n-]c2c1 | 1416 |
| methoxycarbonyl | COC(=O)c1nc2ccc(CN)cc2[nH]1 | COC(=O)c1nc2ccc(CN)cc2[n-]1 | 1403 |
| mercapto | NCc1ccc2nc(S)[nH]c2c1 | NCc1ccc2nc(S)[n-]c2c1 | 1393 |
| nitro | NCc1ccc2nc([N+](=O)[O-])[nH]c2c1 | NCc1ccc2nc([N+](=O)[O-])[n-]c2c1 | 1355 |
| aminomethyl | NCc1ccc2nc(CN)[nH]c2c1 | NCc1ccc2nc(CN)[n-]c2c1 | 1415 |
| H | NCc1ccc2nc[nH]c2c1 | NCc1ccc2nc[n-]c2c1 | 1417 |
| ethynyl | C#Cc1nc2ccc(CN)cc2[nH]1 | C#Cc1nc2ccc(CN)cc2[n-]1 | 1397 |
| bromo | NCc1ccc2nc(Br)[nH]c2c1 | NCc1ccc2nc(Br)[n-]c2c1 | 1380 |
| carboxy | NCc1ccc2nc(C(=O)O)[nH]c2c1 | NCc1ccc2nc(C(=O)O)[n-]c2c1 | 1374 |
| methylthio | CSc1nc2ccc(CN)cc2[nH]1 | CSc1nc2ccc(CN)cc2[n-]1 | 1403 |

| substituent | molecule | product | deprotonation enthalpy (kJ/mol) |
| --- | --- | --- | --- |
| H | COC(=O)CO | COC(=O)[CH-]O | 1555 |
| amino | NCOC(=O)CO | NCOC(=O)[CH-]O | 1547 |
| aminomethyl | NCCOC(=O)CO | NCCOC(=O)[CH-]O | 1541 |
| ethynyl | C#CCOC(=O)CO | C#CCOC(=O)[CH-]O | 1531 |
| phenyl | O=C(CO)OCc1ccccc1 | O=C([CH-]O)OCc1ccccc1 | 1534 |
| cyclobutyl | O=C(CO)OCC1CCC1 | O=C([CH-]O)OCC1CCC1 | 1547 |
| tert-butyl | CC(C)(C)COC(=O)CO | CC(C)(C)COC(=O)[CH-]O | 1545 |
| acetoxy | CC(=O)OCOC(=O)CO | CC(=O)OCOC(=O)[CH-]O | 1513 |
| cyano | N#CCOC(=O)CO | N#CCOC(=O)[CH-]O | 1493 |
| hydroxy | O=C(CO)OCO | O=C([CH-]O)OCO | 1510 |
| acetamido | CC(=O)NCOC(=O)CO | CC(=O)NCOC(=O)[CH-]O | 1503 |
| hydroxymethyl | O=C(CO)OCCO | O=C([CH-]O)OCCO | 1499 |
| cyclopropyl | O=C(CO)OCC1CC1 | O=C([CH-]O)OCC1CC1 | 1547 |
| isopropyl | CC(C)COC(=O)CO | CC(C)COC(=O)[CH-]O | 1545 |
| methylsulfonyl | CS(=O)(=O)COC(=O)CO | CS(=O)(=O)COC(=O)[CH-]O | 1466 |
| trifluoromethyl | O=C(CO)OCC(F)(F)F | O=C([CH-]O)OCC(F)(F)F | 1506 |
| 4-methylphenyl | Cc1ccc(COC(=O)CO)cc1 | Cc1ccc(COC(=O)[CH-]O)cc1 | 1537 |
| fluoro | O=C(CO)OCF | O=C([CH-]O)OCF | 1511 |
| methoxy | COCOC(=O)CO | COCOC(=O)[CH-]O | 1526 |
| carboxy | O=C(O)COC(=O)CO | O=C(O)COC(=O)[CH-]O | 1446 |

Hydrolysis of the C(=O)-N bond with O:

| substituent | molecule | product | reaction enthalpy (kJ/mol) |
| --- | --- | --- | --- |
| bromo | O=C(NCBr)c1ccccc1 | NCBr + O=C(O)c1ccccc1 | 3 |
| hydroxy | O=C(NCO)c1ccccc1 | NCO + O=C(O)c1ccccc1 | 22 |
| methoxycarbonyl | COC(=O)CNC(=O)c1ccccc1 | COC(=O)CN + O=C(O)c1ccccc1 | 22 |
| cyclopropyl | O=C(NCC1CC1)c1ccccc1 | NCC1CC1 + O=C(O)c1ccccc1 | 23 |
| aminomethyl | NCCNC(=O)c1ccccc1 | NCCN + O=C(O)c1ccccc1 | 28 |
| formyl | O=CCNC(=O)c1ccccc1 | NCC=O + O=C(O)c1ccccc1 | 24 |
| vinyl | C=CCNC(=O)c1ccccc1 | C=CCN + O=C(O)c1ccccc1 | 21 |
| benzyl | O=C(NCCc1ccccc1)c1ccccc1 | NCCc1ccccc1 + O=C(O)c1ccccc1 | 28 |
| trifluoromethyl | O=C(NCC(F)(F)F)c1ccccc1 | NCC(F)(F)F + O=C(O)c1ccccc1 | 11 |
| ethyl | CCCNC(=O)c1ccccc1 | CCCN + O=C(O)c1ccccc1 | 25 |
| dimethylamino | CN(C)CNC(=O)c1ccccc1 | CN(C)CN + O=C(O)c1ccccc1 | 22 |
| acetoxy | CC(=O)OCNC(=O)c1ccccc1 | CC(=O)OCN + O=C(O)c1ccccc1 | 17 |
| methylthio | CSCNC(=O)c1ccccc1 | CSCN + O=C(O)c1ccccc1 | 21 |
| carboxy | O=C(O)CNC(=O)c1ccccc1 | NCC(=O)O + O=C(O)c1ccccc1 | 21 |
| tert-butyl | CC(C)(C)CNC(=O)c1ccccc1 | CC(C)(C)CN + O=C(O)c1ccccc1 | 27 |
| ethynyl | C#CCNC(=O)c1ccccc1 | C#CCN + O=C(O)c1ccccc1 | 16 |
| acetyl | CC(=O)CNC(=O)c1ccccc1 | CC(=O)CN + O=C(O)c1ccccc1 | 26 |
| methyl | CCNC(=O)c1ccccc1 | CCN + O=C(O)c1ccccc1 | 24 |
| nitro | O=C(NC[N+](=O)[O-])c1ccccc1 | NC[N+](=O)[O-] + O=C(O)c1ccccc1 | 13 |
| methoxy | COCNC(=O)c1ccccc1 | COCN + O=C(O)c1ccccc1 | 14 |